# Calculated enthalpies of isomers (isolated molecules, 298.15 K)

## C5H10N2O3 (±1.9 kJ/mol)

isomer	ΔH relative to the lowest isomer listed (kJ/mol)
CCN(C)C(=O)C[N+](=O)[O-]	378.8
CC(=O)OCN(C=O)CN	85.6
COCNC(=O)CC(N)=O	69.7
CC(=O)OCC(=O)NCN	63.9
CC(=O)CN(CN)C(=O)O	59.9
NC[C@H](CC(N)=O)C(=O)O	0.0

## C9H10O2 (±0.9 kJ/mol)

isomer	ΔH relative to the lowest isomer listed (kJ/mol)
O/C(=C/c1ccco1)C1CC1	20.2
O/C(=C\c1ccco1)C1CC1	0.0

## C11H16N8O2S (±1.3 kJ/mol)

isomer	ΔH relative to the lowest isomer listed (kJ/mol)
O=S(=O)(N[C@H]1CC[C@H](CCc2cncnn2)C1)c1nn[nH]n1	4.3
O=S(=O)(N[C@H]1CC[C@@H](CCc2cncnn2)C1)c1nn[nH]n1	0.0

## C11H9N3O5S (±4 kJ/mol)

isomer	ΔH relative to the lowest isomer listed (kJ/mol)
NS(=O)(=O)/C(=N/O)c1ccc2cncc(C(=O)O)c2c1	192.7
O=C(O)NC(=O)c1cccc(S(=O)(=O)c2c[nH]cn2)c1	0.0

## C6H12OSi (±1.5 kJ/mol)

isomer	ΔH relative to the lowest isomer listed (kJ/mol)
CC/C=C/C(=O)C[SiH3]	25.7
C=CC[SiH2]CC(C)=O	0.0

## C3H4F3NS (±1.5 kJ/mol)

isomer	ΔH relative to the lowest isomer listed (kJ/mol)
FC(F)(F)C/N=C\S	66.7
NC(=S)CC(F)(F)F	0.0